Proton affinities of CC(=O)NN1CCC(C(N)=O)CC1 (calculated, isolated molecules, 298.15 K, from a machine-learned potential, ±2 kJ/mol):

ion formed: atom, proton affinity (kJ/mol)
CC(=O)N[NH+]1CCC(C(N)=O)CC1: N, 966.4
CC(=O)NN1CCC(C(N)=[OH+])CC1: O, 941.6